Effects of one substituent, calculated (isolated molecules, 298.15 K, ±0.5 kcal/mol)

Bond dissociation enthalpy:

substituent: molecule, product, bond dissociation enthalpy (kcal/mol)
- cyclopropyl: [N-]=[N+]=CCC(=O)NCC1CC1, [N-]=[N+]=CCC(=O)N[CH]C1CC1 + [H], 92.5
- dimethylamino: CN(C)CNC(=O)CC=[N+]=[N-], CN(C)[CH]NC(=O)CC=[N+]=[N-] + [H], 92.7
- benzyl: [N-]=[N+]=CCC(=O)NCCc1ccccc1, [N-]=[N+]=CCC(=O)N[CH]Cc1ccccc1 + [H], 93.2
- methylsulfonyl: CS(=O)(=O)CNC(=O)CC=[N+]=[N-], CS(=O)(=O)[CH]NC(=O)CC=[N+]=[N-] + [H], 93.6
- H: CNC(=O)CC=[N+]=[N-], [CH2]NC(=O)CC=[N+]=[N-] + [H], 94.0
- isopropyl: CC(C)CNC(=O)CC=[N+]=[N-], CC(C)[CH]NC(=O)CC=[N+]=[N-] + [H], 94.7
- acetoxy: CC(=O)OCNC(=O)CC=[N+]=[N-], CC(=O)O[CH]NC(=O)CC=[N+]=[N-] + [H], 100.1
- fluoro: [N-]=[N+]=CCC(=O)NCF, [N-]=[N+]=CCC(=O)N[CH]F + [H], 100.7

- isopropyl: CC(C)c1cnccc1C(=O)O, CC(C)c1cnc[c]c1C(=O)O + [H], 113.6
- amino: Nc1cnccc1C(=O)O, Nc1cnc[c]c1C(=O)O + [H], 113.8
- ethyl: CCc1cnccc1C(=O)O, CCc1cnc[c]c1C(=O)O + [H], 113.8
- hydroxy: O=C(O)c1ccncc1O, O=C(O)c1[c]cncc1O + [H], 113.8
- cyclopropyl: O=C(O)c1ccncc1C1CC1, O=C(O)c1[c]cncc1C1CC1 + [H], 113.8
- methyl: Cc1cnccc1C(=O)O, Cc1cnc[c]c1C(=O)O + [H], 113.9
- benzyl: O=C(O)c1ccncc1Cc1ccccc1, O=C(O)c1[c]cncc1Cc1ccccc1 + [H], 113.9
- hydroxymethyl: O=C(O)c1ccncc1CO, O=C(O)c1[c]cncc1CO + [H], 114.0
- ethynyl: C#Cc1cnccc1C(=O)O, C#Cc1cnc[c]c1C(=O)O + [H], 114.2
- acetyl: CC(=O)c1cnccc1C(=O)O, CC(=O)c1cnc[c]c1C(=O)O + [H], 114.4
- formyl: O=Cc1cnccc1C(=O)O, O=Cc1cnc[c]c1C(=O)O + [H], 114.4
- H: O=C(O)c1ccncc1, O=C(O)c1[c]cncc1 + [H], 114.5
- phenyl: O=C(O)c1ccncc1-c1ccccc1, O=C(O)c1[c]cncc1-c1ccccc1 + [H], 114.6
- methoxycarbonyl: COC(=O)c1cnccc1C(=O)O, COC(=O)c1cnc[c]c1C(=O)O + [H], 114.7
- fluoro: O=C(O)c1ccncc1F, O=C(O)c1[c]cncc1F + [H], 114.8
- nitro: O=C(O)c1ccncc1[N+](=O)[O-], O=C(O)c1[c]cncc1[N+](=O)[O-] + [H], 115.2
- carbamoyl: NC(=O)c1cnccc1C(=O)O, NC(=O)c1cnc[c]c1C(=O)O + [H], 115.2
- aminomethyl: NCc1cnccc1C(=O)O, NCc1cnc[c]c1C(=O)O + [H], 115.4
- dimethylamino: CN(C)c1cnccc1C(=O)O, CN(C)c1cnc[c]c1C(=O)O + [H], 115.6
- methoxy: COc1cnccc1C(=O)O, COc1cnc[c]c1C(=O)O + [H], 115.6

Proton affinity:

substituent: molecule, product, proton affinity (kcal/mol)
- fluoro: O=C(OCCc1ccccc1)c1cccc(F)c1, O=C([OH+]CCc1ccccc1)c1cccc(F)c1, 186.8
- chloro: O=C(OCCc1ccccc1)c1cccc(Cl)c1, O=C([OH+]CCc1ccccc1)c1cccc(Cl)c1, 187.0
- bromo: O=C(OCCc1ccccc1)c1cccc(Br)c1, O=C([OH+]CCc1ccccc1)c1cccc(Br)c1, 187.1
- mercapto: O=C(OCCc1ccccc1)c1cccc(S)c1, O=C([OH+]CCc1ccccc1)c1cccc(S)c1, 189.0
- H: O=C(OCCc1ccccc1)c1ccccc1, O=C([OH+]CCc1ccccc1)c1ccccc1, 190.0
- hydroxy: O=C(OCCc1ccccc1)c1cccc(O)c1, O=C([OH+]CCc1ccccc1)c1cccc(O)c1, 190.3
- amino: Nc1cccc(C(=O)OCCc2ccccc2)c1, Nc1cccc(C(=O)[OH+]CCc2ccccc2)c1, 193.3
- methyl: Cc1cccc(C(=O)OCCc2ccccc2)c1, Cc1cccc(C(=O)[OH+]CCc2ccccc2)c1, 193.4